Calculated proton affinities (gas phase, 298.15 K, ±0.02 eV)

NC(=O)c1ccc(O)cc1

ion formed	atom	proton affinity (eV)
NC(=[OH+])c1ccc(O)cc1	O	9.342
NC(=O)c1ccc([OH2+])cc1	O	7.535

CC(=O)OCCCCCC#N

ion formed	atom	proton affinity (eV)
CC(=[OH+])OCCCCCC#N	O	9.137
CC(=O)OCCCCCC#[NH+]	N	8.706
CC(=O)[OH+]CCCCCC#N	O	8.514

C1OCC2CCC2S1

ion formed	atom	proton affinity (eV)
C1OCC2CCC2[SH+]1	S	8.828
C1[OH+]CC2CCC2S1	O	8.469

c1cc(C2=NNCC2)ccn1

ion formed	atom	proton affinity (eV)
c1cc(C2=NNCC2)cc[nH+]1	N	10.079
c1cc(C2=[NH+]NCC2)ccn1	N	9.262
c1cc(C2=N[NH2+]CC2)ccn1	N	9.255